Tautomers, computed (gas phase, 298.15 K, ±2 kJ/mol)

| tautomer A | tautomer B | ΔH (A to B) (kJ/mol) | ΔG (A to B) (kJ/mol) |
| --- | --- | --- | --- |
| Nc1ccc2nc(N)[nH]c2c1 | Nc1ccc2[nH]c(N)nc2c1 | -0.3 | -0.3 |
| Nc1ccc2nc(N)[nH]c2c1 | N=c1[nH]c2ccc(N)cc2[nH]1 | 26.7 | 23.9 |
| O=C(Nc1ccccn1)c1cccc(O)c1 | OC(=Nc1ccccn1)c1cccc(O)c1 | 17.6 | 19.9 |
| O=C(Nc1ccccn1)c1cccc(O)c1 | O=C1C=CC=C(C(=O)N=c2cccc[nH]2)C1 | 95.2 | 94.5 |
| O=C(Nc1ccccn1)c1cccc(O)c1 | O=C1C=CC=C(C(=O)Nc2ccccn2)C1 | 73.6 | 71.1 |
| O=C(Nc1ccccn1)c1cccc(O)c1 | O=C(N=c1cccc[nH]1)c1cccc(O)c1 | 23.3 | 26.1 |
| N#Cc1cccc(NC(=O)CC=O)c1 | N#Cc1cccc(N=C(O)CC=O)c1 | 54.5 | 55.4 |
| N#Cc1cccc(NC(=O)CC=O)c1 | N#Cc1cccc(NC(O)=CC=O)c1 | 19.9 | 24.2 |
| N#Cc1cccc(NC(=O)CC=O)c1 | N#Cc1cccc(NC(=O)C=CO)c1 | 3.9 | 7.5 |
| N#Cc1cccc(NC(=O)CC=O)c1 | N#Cc1cccc(N=C(O)C=CO)c1 | 41.4 | 45.1 |
| CC(C)(C)CNCC=O | CC(C)(C)CNC=CO | 19.4 | 20.0 |
| NCCOC(=O)CCO | NCCOC(O)=CCO | 107.3 | 108.1 |
| Fc1cc(C(F)(F)F)n[nH]1 | Fc1cc(C(F)(F)F)[nH]n1 | -9.5 | -9.5 |
| CCCC(=S)c1ccc(N)cc1 | CCC=C(S)C1C=CC(=N)C=C1 | 122.2 | 118.2 |
| CCCC(=S)c1ccc(N)cc1 | CCCC(=S)C1C=CC(=N)C=C1 | 125.2 | 124.3 |
| CCCC(=S)c1ccc(N)cc1 | CCC=C(S)C1=CCC(=N)C=C1 | 123.3 | 118.1 |
| CCCC(=S)c1ccc(N)cc1 | CCCC(S)=C1C=CC(=N)C=C1 | 81.1 | 79.4 |
| NN1CC(Br)CC1=O | NN1CC(Br)C=C1O | 84.4 | 87.0 |